## Conformers (calculated, gas phase, atoms numbered as in the SMILES, hydrogens last, from a machine-learned potential, ±0.1 kcal/mol)

### OC[C@@H]1C=C1c1ccc(Cl)cc1

{"conformer": "1", "shape": "H13-O1-C2-C3 172°; O1-C2-C3-C4 143°; C4-C5-C6-C7 -174°", "delta_e_kcal_per_mol": 0.00}
{"conformer": "2", "shape": "H13-O1-C2-C3 -67°; O1-C2-C3-C4 141°; C4-C5-C6-C7 -8°", "delta_e_kcal_per_mol": 0.45}
{"conformer": "3", "shape": "H13-O1-C2-C3 -41°; O1-C2-C3-C4 41°; C4-C5-C6-C7 -173°", "delta_e_kcal_per_mol": 0.66}
{"conformer": "4", "shape": "H13-O1-C2-C3 -61°; O1-C2-C3-C4 -81°; C4-C5-C6-C7 -1°", "delta_e_kcal_per_mol": 1.27}
{"conformer": "5", "shape": "H13-O1-C2-C3 179°; O1-C2-C3-C4 31°; C4-C5-C6-C7 0°", "delta_e_kcal_per_mol": 1.80}

### CC(=O)ON(C(=O)O)c1ccccc1

{"conformer": "1", "shape": "C1-C2-O4-N5 178°; C2-O4-N5-C6 -82°; O4-N5-C6-O7 -180°; N5-C6-O8-H18 -180°; O4-N5-C9-C10 -154°", "delta_e_kcal_per_mol": 0.00}
{"conformer": "2", "shape": "C1-C2-O4-N5 175°; C2-O4-N5-C6 -73°; O4-N5-C6-O7 -6°; N5-C6-O8-H18 176°; O4-N5-C9-C10 -110°", "delta_e_kcal_per_mol": 0.29}
{"conformer": "3", "shape": "C1-C2-O4-N5 2°; C2-O4-N5-C6 -103°; O4-N5-C6-O7 -167°; N5-C6-O8-H18 178°; O4-N5-C9-C10 10°", "delta_e_kcal_per_mol": 2.46}
{"conformer": "4", "shape": "C1-C2-O4-N5 177°; C2-O4-N5-C6 124°; O4-N5-C6-O7 169°; N5-C6-O8-H18 8°; O4-N5-C9-C10 -17°", "delta_e_kcal_per_mol": 3.80}

### CC(C)CS

{"conformer": "1", "shape": "C1-C2-C4-S5 66°; C2-C4-S5-H15 -72°", "delta_e_kcal_per_mol": 0.00}
{"conformer": "2", "shape": "C1-C2-C4-S5 -63°; C2-C4-S5-H15 -65°", "delta_e_kcal_per_mol": 0.01}
{"conformer": "3", "shape": "C1-C2-C4-S5 62°; C2-C4-S5-H15 73°", "delta_e_kcal_per_mol": 0.25}
{"conformer": "4", "shape": "C1-C2-C4-S5 -64°; C2-C4-S5-H15 -177°", "delta_e_kcal_per_mol": 0.75}
{"conformer": "5", "shape": "C1-C2-C4-S5 63°; C2-C4-S5-H15 180°", "delta_e_kcal_per_mol": 1.32}

### CO/C(CO)=N\CC=O

{"conformer": "1", "shape": "C1-O2-C3-C4 17°; O2-C3-C4-O5 178°; C3-C4-O5-H15 1°; C3-N6-C7-C8 70°; N6-C7-C8-O9 -8°; hydrogen bond O5-H···N6 1.98 Å", "delta_e_kcal_per_mol": 0.00}
{"conformer": "2", "shape": "C1-O2-C3-C4 -4°; O2-C3-C4-O5 -180°; C3-C4-O5-H15 1°; C3-N6-C7-C8 -177°; N6-C7-C8-O9 171°; hydrogen bond O5-H···N6 1.98 Å", "delta_e_kcal_per_mol": 0.46}
{"conformer": "3", "shape": "C1-O2-C3-C4 -3°; O2-C3-C4-O5 179°; C3-C4-O5-H15 1°; C3-N6-C7-C8 68°; N6-C7-C8-O9 -176°; hydrogen bond O5-H···N6 1.98 Å", "delta_e_kcal_per_mol": 0.85}
{"conformer": "4", "shape": "C1-O2-C3-C4 2°; O2-C3-C4-O5 -180°; C3-C4-O5-H15 0°; C3-N6-C7-C8 -73°; N6-C7-C8-O9 -175°; hydrogen bond O5-H···N6 1.98 Å", "delta_e_kcal_per_mol": 0.87}
{"conformer": "5", "shape": "C1-O2-C3-C4 -2°; O2-C3-C4-O5 179°; C3-C4-O5-H15 2°; C3-N6-C7-C8 175°; N6-C7-C8-O9 -1°; hydrogen bond O5-H···N6 1.97 Å", "delta_e_kcal_per_mol": 2.01}